Isomers, calculated (isolated molecules, 298.15 K, from a machine-learned potential, ±0.4 kcal/mol):

C6H12N2S:

isomer: relative enthalpy (kcal/mol)
- C1C[C@H]2NCSC[C@H]2N1: 6.5
- C1C[C@H]2NCS[C@@H]2CN1: 3.9
- C1NC[C@H]2CCS[C@H]2N1: 1.9
- C1NC[C@H]2SCC[C@H]2N1: 0.0

C12H12BClN6O3:

- O/N=C\N(B(O)O)[C@H](Cl)c1cccc(/N=N\c2ccncn2)c1: 12.2
- O/N=C/N(B(O)O)[C@H](Cl)c1cccc(/N=N\c2ccncn2)c1: 7.8
- O/N=C\N(B(O)O)[C@H](Cl)c1cccc(/N=N/c2ccncn2)c1: 2.5
- O/N=C/N(B(O)O)[C@H](Cl)c1cccc(/N=N/c2ccncn2)c1: 0.0

C6H3N3O2:

- N#Cc1cc([N+](=O)[O-])ccn1: 0.7
- N#Cc1ccc([N+](=O)[O-])cn1: 0.4
- N#Cc1ccnc([N+](=O)[O-])c1: 0.0

C15H23NO3S:

- CC(C)(C)c1cccc(S(=O)(=O)N[C@H]2CCC[C@H]2O)c1: 1.0
- CC(C)(C)c1cccc(S(=O)(=O)N[C@H]2CCC[C@@H]2O)c1: 0.0